## Torsional energies, computed (gas phase, the rest relaxed at each angle, atoms numbered as in the SMILES, hydrogens last, machine-learned potential, ±0.1 kcal/mol)

### Cc1ccc(C=N)cc1

{"c4_c5_c6_n7_angle_degrees": -150, "energy_kcal_per_mol": 0.5}
{"c4_c5_c6_n7_angle_degrees": -120, "energy_kcal_per_mol": 2.5}
{"c4_c5_c6_n7_angle_degrees": -90, "energy_kcal_per_mol": 4.3}
{"c4_c5_c6_n7_angle_degrees": -60, "energy_kcal_per_mol": 2.6}
{"c4_c5_c6_n7_angle_degrees": -30, "energy_kcal_per_mol": 0.5}
{"c4_c5_c6_n7_angle_degrees": 0, "energy_kcal_per_mol": 0.0}
{"c4_c5_c6_n7_angle_degrees": 30, "energy_kcal_per_mol": 0.5}
{"c4_c5_c6_n7_angle_degrees": 60, "energy_kcal_per_mol": 2.6}
{"c4_c5_c6_n7_angle_degrees": 90, "energy_kcal_per_mol": 4.3}
{"c4_c5_c6_n7_angle_degrees": 120, "energy_kcal_per_mol": 2.5}
{"c4_c5_c6_n7_angle_degrees": 150, "energy_kcal_per_mol": 0.5}
{"c4_c5_c6_n7_angle_degrees": 180, "energy_kcal_per_mol": 0.0}

### SC1=CCC1

{"h6_s1_c2_c3_angle_degrees": -150, "energy_kcal_per_mol": 0.2}
{"h6_s1_c2_c3_angle_degrees": -120, "energy_kcal_per_mol": 0.9}
{"h6_s1_c2_c3_angle_degrees": -90, "energy_kcal_per_mol": 1.9}
{"h6_s1_c2_c3_angle_degrees": -60, "energy_kcal_per_mol": 2.0}
{"h6_s1_c2_c3_angle_degrees": -30, "energy_kcal_per_mol": 0.7}
{"h6_s1_c2_c3_angle_degrees": 0, "energy_kcal_per_mol": 0.0}
{"h6_s1_c2_c3_angle_degrees": 30, "energy_kcal_per_mol": 0.7}
{"h6_s1_c2_c3_angle_degrees": 60, "energy_kcal_per_mol": 2.0}
{"h6_s1_c2_c3_angle_degrees": 90, "energy_kcal_per_mol": 1.9}
{"h6_s1_c2_c3_angle_degrees": 120, "energy_kcal_per_mol": 0.9}
{"h6_s1_c2_c3_angle_degrees": 150, "energy_kcal_per_mol": 0.2}
{"h6_s1_c2_c3_angle_degrees": 180, "energy_kcal_per_mol": 0.1}

### CC[C@@H](Cl)CC#N

{"c1_c2_c3_cl4_angle_degrees": -150, "energy_kcal_per_mol": 4.3}
{"c1_c2_c3_cl4_angle_degrees": -120, "energy_kcal_per_mol": 6.0}
{"c1_c2_c3_cl4_angle_degrees": -90, "energy_kcal_per_mol": 2.1}
{"c1_c2_c3_cl4_angle_degrees": -60, "energy_kcal_per_mol": 0.5}
{"c1_c2_c3_cl4_angle_degrees": -30, "energy_kcal_per_mol": 3.2}
{"c1_c2_c3_cl4_angle_degrees": 0, "energy_kcal_per_mol": 5.6}
{"c1_c2_c3_cl4_angle_degrees": 30, "energy_kcal_per_mol": 2.8}
{"c1_c2_c3_cl4_angle_degrees": 60, "energy_kcal_per_mol": 0.0}
{"c1_c2_c3_cl4_angle_degrees": 90, "energy_kcal_per_mol": 1.6}
{"c1_c2_c3_cl4_angle_degrees": 120, "energy_kcal_per_mol": 3.5}
{"c1_c2_c3_cl4_angle_degrees": 150, "energy_kcal_per_mol": 2.4}
{"c1_c2_c3_cl4_angle_degrees": 180, "energy_kcal_per_mol": 1.8}

### CC(=O)CC1CCC1

{"c1_c2_c4_c5_angle_degrees": -150, "energy_kcal_per_mol": 0.3}
{"c1_c2_c4_c5_angle_degrees": -120, "energy_kcal_per_mol": 0.8}
{"c1_c2_c4_c5_angle_degrees": -90, "energy_kcal_per_mol": 0.7}
{"c1_c2_c4_c5_angle_degrees": -60, "energy_kcal_per_mol": 0.7}
{"c1_c2_c4_c5_angle_degrees": -30, "energy_kcal_per_mol": 1.2}
{"c1_c2_c4_c5_angle_degrees": 0, "energy_kcal_per_mol": 2.0}
{"c1_c2_c4_c5_angle_degrees": 30, "energy_kcal_per_mol": 1.2}
{"c1_c2_c4_c5_angle_degrees": 60, "energy_kcal_per_mol": 0.7}
{"c1_c2_c4_c5_angle_degrees": 90, "energy_kcal_per_mol": 0.7}
{"c1_c2_c4_c5_angle_degrees": 120, "energy_kcal_per_mol": 0.8}
{"c1_c2_c4_c5_angle_degrees": 150, "energy_kcal_per_mol": 0.3}
{"c1_c2_c4_c5_angle_degrees": 180, "energy_kcal_per_mol": 0.0}